Computed conformers of Cl[C@H]1CCCCCN1 (gas phase, atoms numbered as in the SMILES, hydrogens last, ±0.4 kJ/mol)

conformer,shape,relative energy (kJ/mol)
1,differs in other angles,0.0
2,differs in other angles,10.6